Calculated geometry (isolated molecules, Å, at the energy minimum):

COC(=O)c1nncnc1C(=O)[C@H](OC)[C@H]1[C@@H](O)[C@@H]1OC, C12H15N3O6

36
COC(=O)c1nncnc1C(=O)[C@H](OC)[C@H]1[C@@H](O)[C@@H]1OC
N -2.50 -1.76 1.27
O 0.35 -2.57 -0.27
H 0.04 -0.19 3.09
C 1.03 -0.54 2.77
H 3.44 1.81 0.87
H 0.53 1.98 1.85
H -3.30 1.22 2.24
C 1.53 1.00 0.11
C -0.85 -2.54 -0.30
N -3.12 -0.79 1.95
H -0.25 3.39 -2.45
H -0.50 1.86 -3.34
C 0.25 2.55 -2.94
H -1.70 -5.19 -1.87
O -1.64 -3.45 -0.85
O 1.91 0.55 2.53
C -1.35 -0.08 0.04
H -0.34 -5.07 -0.72
H -0.10 2.28 -0.43
C -0.46 0.30 -1.12
C 0.48 1.46 -0.87
O 1.13 1.89 -2.04
C -2.80 0.46 1.66
H 1.47 -1.13 3.57
C -1.63 -1.43 0.33
O 2.15 3.40 0.36
N -1.94 0.88 0.72
H 2.00 0.05 -0.10
C 1.41 1.41 1.57
H 0.86 2.92 -3.76
O -0.52 -0.34 -2.14
C 2.41 2.08 0.71
H 0.92 -1.16 1.87
H -0.28 -4.17 -2.25
H 2.28 3.47 -0.59
C -0.93 -4.54 -1.46

Rotational constants (GHz): 0.423, 0.242, 0.214

COC(=O)c1nncnc1/N=N/c1ncnc(F)c1SB(O)O, C9H7BFN7O4S

30
COC(=O)c1nncnc1/N=N/c1ncnc(F)c1SB(O)O
N -1.65 2.08 2.57
H -3.71 3.89 0.85
N -1.49 0.46 -0.74
N -0.66 -1.40 -2.46
F 3.21 -2.46 -2.45
S 2.67 -0.39 -0.39
O 1.82 2.03 -1.56
C -0.38 0.13 2.09
C 1.95 -2.09 -2.44
H 2.10 1.55 -2.33
N 1.16 -2.67 -3.30
O 1.92 2.08 0.75
C -0.13 -2.29 -3.27
C -0.07 -2.17 2.29
H 0.17 -2.12 3.35
H 1.81 1.54 1.55
B 2.04 1.39 -0.39
N -2.50 3.06 2.28
C -3.00 3.09 1.05
H -0.63 -3.06 2.06
O 0.71 0.33 2.56
H -0.79 -2.77 -3.98
C -1.84 1.32 0.33
C -1.32 1.21 1.63
N -2.72 2.26 0.04
N -0.30 0.10 -0.62
O -0.93 -1.07 1.94
C 1.54 -1.10 -1.53
H 0.85 -2.11 1.71
C 0.18 -0.82 -1.59

Rotational constants (GHz): 0.429, 0.182, 0.174

COC(=O)c1nnco1, C4H4N2O3

13
COC(=O)c1nnco1
C 2.72 0.77 -1.14
H 3.40 1.08 -1.91
C -2.35 -0.70 1.09
O -0.94 -0.43 0.97
C 0.89 0.23 -0.28
H -2.92 0.19 0.84
O -1.28 0.09 -1.19
C -0.57 -0.04 -0.24
N 2.99 0.51 0.09
O 1.42 0.62 -1.46
H -2.63 -1.50 0.42
N 1.77 0.15 0.67
H -2.50 -0.98 2.12

Rotational constants (GHz): 4.958, 1.095, 0.902

COC(=O)c1nnn([C@](C)(C#N)CCC[C@H]2CCO[C@H](O)C2)n1, C14H21N5O4

44
COC(=O)c1nnn([C@](C)(C#N)CCC[C@H]2CCO[C@H](O)C2)n1
H -0.18 -4.54 -1.27
C -0.85 0.37 2.10
C 1.83 0.28 -4.61
H -0.43 -2.37 1.80
H 1.27 -0.87 -0.24
H -0.77 -2.15 -1.21
H 2.73 0.88 -4.66
H -1.52 4.88 0.82
C 0.25 1.67 -1.64
C 1.29 1.06 -2.49
H -1.02 -0.17 3.03
H 2.08 -0.71 -4.24
H -1.11 -0.04 -0.02
H 1.58 -0.97 1.49
H -2.90 3.77 0.83
C 0.22 3.22 2.05
H 0.01 -4.56 0.49
O 0.87 0.90 -3.74
N -1.62 2.42 -0.96
H 2.57 -4.23 1.52
N 1.14 3.55 2.66
H -1.83 -3.04 -0.11
N 0.48 2.00 -0.37
C -0.33 -1.82 0.86
O 1.45 -3.56 -0.61
H 0.21 0.62 2.09
C -1.98 4.05 1.34
N -0.70 2.46 -0.01
C -1.19 -0.56 0.94
C -1.68 1.65 2.11
H -2.24 -0.86 1.03
O 2.38 0.73 -2.07
H -2.66 1.48 1.66
O 2.01 -3.46 1.65
C 1.97 -2.76 0.42
C 1.15 -1.50 0.65
C 0.09 -3.94 -0.41
C -0.80 -2.72 -0.28
N -1.03 1.92 -2.01
H 2.98 -2.51 0.09
C -1.04 2.84 1.37
H 1.34 0.22 -5.57
H -1.84 1.99 3.13
H -2.20 4.34 2.36

Rotational constants (GHz): 0.307, 0.205, 0.151

COC(=O)c1nnn([C@](C)(C#N)CCC[C@@H]2CCO[C@@H](O)C2)n1, C14H21N5O4

44
COC(=O)c1nnn([C@](C)(C#N)CCC[C@@H]2CCO[C@@H](O)C2)n1
H 2.09 2.65 4.18
O 1.95 2.15 3.37
H -6.44 0.75 -1.89
H 1.94 1.04 -2.73
C 0.40 -1.68 -4.06
H 0.42 0.19 -0.42
H 2.68 -0.33 -3.61
C 1.93 -1.33 3.23
C 1.01 -1.42 -1.70
H 2.15 0.10 -0.67
C 1.40 -1.30 0.77
H 2.63 0.11 1.81
H 2.20 -2.04 0.65
C -5.89 1.55 -1.42
N -1.65 -0.46 -2.26
H 1.05 -1.95 3.40
O -4.54 1.59 -1.91
C 0.59 0.54 2.32
C 1.71 -0.45 2.00
C 0.67 -0.68 -3.00
N 0.23 -2.47 -4.89
H 0.48 -1.87 0.95
C 1.25 -0.50 -0.52
N -0.57 0.08 -2.79
H 2.78 -2.00 3.07
C -2.48 0.58 -2.24
C 2.19 -0.48 4.46
H -0.35 -0.00 2.43
H 0.47 1.27 1.52
H -5.89 1.40 -0.34
H -6.31 2.52 -1.67
C 1.77 0.26 -3.47
N -1.92 1.70 -2.74
N -0.70 1.37 -3.08
H 1.51 0.73 -4.41
H 3.12 0.08 4.34
O -4.28 -0.52 -1.15
H 1.90 -2.03 -1.91
C -3.86 0.47 -1.70
H 2.25 -1.09 5.36
O 1.11 0.43 4.69
H -0.02 1.85 3.92
H 0.20 -2.11 -1.48
C 0.86 1.29 3.61

Rotational constants (GHz): 0.293, 0.138, 0.107

COC(=O)c1nnn(C(C)=O)n1, C5H6N4O3

18
COC(=O)c1nnn(C(C)=O)n1
N -1.71 -0.01 0.37
N -1.26 -0.85 1.25
C -0.62 0.40 -0.34
C 0.92 -1.78 1.86
H -0.57 -3.18 2.45
O -1.75 1.89 -1.79
C 0.45 2.57 -3.07
N 0.06 -0.93 1.05
H 0.06 3.52 -2.72
H -0.18 2.20 -3.87
H -0.33 -1.86 3.58
H 1.48 2.66 -3.39
H 0.91 -3.14 3.45
C -0.72 1.39 -1.45
O 0.48 1.62 -1.99
N 0.51 -0.16 0.07
C 0.18 -2.55 2.91
O 2.09 -1.80 1.63

Rotational constants (GHz): 2.543, 0.503, 0.422